# Bond lengths and angles, computed (gas phase, atoms numbered as in the SMILES, hydrogens last)

## CC(C)(C)/N=C\C=C/C(F)F

| bond | length (Å) |
| --- | --- |
| C1-C2 | 1.529 |
| C2-C3 | 1.529 |
| C2-C4 | 1.528 |
| C2-N5 | 1.474 |
| N5=C6 | 1.275 |
| C6-C7 | 1.470 |
| C7=C8 | 1.340 |
| C8-C9 | 1.489 |
| C9-F10 | 1.361 |
| C9-F11 | 1.361 |
| C1-H12 | 1.090 |
| C1-H13 | 1.090 |
| C1-H14 | 1.087 |
| C3-H15 | 1.090 |
| C3-H16 | 1.087 |
| C3-H17 | 1.090 |
| C4-H18 | 1.090 |
| C4-H19 | 1.089 |
| C4-H20 | 1.089 |
| C6-H21 | 1.087 |
| C7-H22 | 1.078 |
| C8-H23 | 1.083 |
| C9-H24 | 1.085 |

| angle | value (degrees) |
| --- | --- |
| C1-C2-C3 | 112.2 |
| C1-C2-C4 | 108.3 |
| C1-C2-N5 | 111.4 |
| C3-C2-C4 | 108.2 |
| C3-C2-N5 | 111.4 |
| C4-C2-N5 | 105.1 |
| C2-N5-C6 | 124.6 |
| N5-C6-C7 | 130.5 |
| C6-C7-C8 | 124.6 |
| C7-C8-C9 | 126.5 |
| C8-C9-F10 | 109.1 |
| C8-C9-F11 | 109.2 |
| F10-C9-F11 | 106.6 |

## CC(C)(C)/N=C\C=C\C(F)F

| bond | length (Å) |
| --- | --- |
| C1-C2 | 1.529 |
| C2-C3 | 1.529 |
| C2-C4 | 1.527 |
| C2-N5 | 1.474 |
| N5=C6 | 1.274 |
| C6-C7 | 1.470 |
| C7=C8 | 1.336 |
| C8-C9 | 1.486 |
| C9-F10 | 1.360 |
| C9-F11 | 1.360 |
| C1-H12 | 1.090 |
| C1-H13 | 1.087 |
| C1-H14 | 1.090 |
| C3-H15 | 1.088 |
| C3-H16 | 1.090 |
| C3-H17 | 1.090 |
| C4-H18 | 1.090 |
| C4-H19 | 1.089 |
| C4-H20 | 1.089 |
| C6-H21 | 1.090 |
| C7-H22 | 1.080 |
| C8-H23 | 1.084 |
| C9-H24 | 1.089 |

| angle | value (degrees) |
| --- | --- |
| C1-C2-C3 | 112.0 |
| C1-C2-C4 | 108.3 |
| C1-C2-N5 | 111.4 |
| C3-C2-C4 | 108.4 |
| C3-C2-N5 | 111.2 |
| C4-C2-N5 | 105.2 |
| C2-N5-C6 | 124.2 |
| N5-C6-C7 | 131.4 |
| C6-C7-C8 | 120.4 |
| C7-C8-C9 | 122.1 |
| C8-C9-F10 | 110.1 |
| C8-C9-F11 | 110.1 |
| F10-C9-F11 | 106.5 |

## CC(C)(C)/N=C\C=C/C1CCC1

| bond | length (Å) |
| --- | --- |
| C1-C2 | 1.528 |
| C2-C3 | 1.529 |
| C2-C4 | 1.529 |
| C2-N5 | 1.472 |
| N5=C6 | 1.278 |
| C6-C7 | 1.466 |
| C7=C8 | 1.345 |
| C8-C9 | 1.484 |
| C9-C10 | 1.552 |
| C10-C11 | 1.543 |
| C11-C12 | 1.543 |
| C12-C9 | 1.552 |
| C1-H13 | 1.089 |
| C1-H14 | 1.089 |
| C1-H15 | 1.091 |
| C3-H16 | 1.087 |
| C3-H17 | 1.091 |
| C3-H18 | 1.090 |
| C4-H19 | 1.090 |
| C4-H20 | 1.090 |
| C4-H21 | 1.087 |
| C6-H22 | 1.087 |
| C7-H23 | 1.078 |
| C8-H24 | 1.087 |
| C9-H25 | 1.088 |
| C10-H26 | 1.087 |
| C10-H27 | 1.091 |
| C11-H28 | 1.089 |
| C11-H29 | 1.087 |
| C12-H30 | 1.087 |
| C12-H31 | 1.090 |

| angle | value (degrees) |
| --- | --- |
| C1-C2-C3 | 108.1 |
| C1-C2-C4 | 108.1 |
| C1-C2-N5 | 105.2 |
| C3-C2-C4 | 112.1 |
| C3-C2-N5 | 111.4 |
| C4-C2-N5 | 111.6 |
| C2-N5-C6 | 124.0 |
| N5-C6-C7 | 131.1 |
| C6-C7-C8 | 123.9 |
| C7-C8-C9 | 128.8 |
| C8-C9-C10 | 117.5 |
| C8-C9-C12 | 117.9 |
| C10-C9-C12 | 87.3 |
| C9-C10-C11 | 88.5 |

## CC(C)(C)/N=C\C=C\C1CCC1

| bond | length (Å) |
| --- | --- |
| C1-C2 | 1.529 |
| C2-C3 | 1.527 |
| C2-C4 | 1.529 |
| C2-N5 | 1.473 |
| N5=C6 | 1.276 |
| C6-C7 | 1.467 |
| C7=C8 | 1.341 |
| C8-C9 | 1.482 |
| C9-C10 | 1.552 |
| C10-C11 | 1.543 |
| C11-C12 | 1.543 |
| C12-C9 | 1.551 |
| C1-H13 | 1.087 |
| C1-H14 | 1.090 |
| C1-H15 | 1.090 |
| C3-H16 | 1.089 |
| C3-H17 | 1.091 |
| C3-H18 | 1.089 |
| C4-H19 | 1.090 |
| C4-H20 | 1.087 |
| C4-H21 | 1.091 |
| C6-H22 | 1.091 |
| C7-H23 | 1.080 |
| C8-H24 | 1.088 |
| C9-H25 | 1.091 |
| C10-H26 | 1.090 |
| C10-H27 | 1.087 |
| C11-H28 | 1.089 |
| C11-H29 | 1.087 |
| C12-H30 | 1.090 |
| C12-H31 | 1.087 |

| angle | value (degrees) |
| --- | --- |
| C1-C2-C3 | 108.3 |
| C1-C2-C4 | 111.8 |
| C1-C2-N5 | 111.6 |
| C3-C2-C4 | 108.3 |
| C3-C2-N5 | 105.4 |
| C4-C2-N5 | 111.2 |
| C2-N5-C6 | 123.6 |
| N5-C6-C7 | 132.1 |
| C6-C7-C8 | 120.2 |
| C7-C8-C9 | 125.3 |
| C8-C9-C10 | 118.3 |
| C8-C9-C12 | 119.0 |
| C10-C9-C12 | 87.3 |
| C9-C10-C11 | 88.5 |

## CC(C)(C)/N=C\C=C\Cl

| bond | length (Å) |
| --- | --- |
| C1-C2 | 1.529 |
| C2-C3 | 1.527 |
| C2-C4 | 1.529 |
| C2-N5 | 1.473 |
| N5=C6 | 1.274 |
| C6-C7 | 1.467 |
| C7=C8 | 1.335 |
| C8-Cl9 | 1.717 |
| C1-H10 | 1.090 |
| C1-H11 | 1.090 |
| C1-H12 | 1.087 |
| C3-H13 | 1.089 |
| C3-H14 | 1.089 |
| C3-H15 | 1.090 |
| C4-H16 | 1.087 |
| C4-H17 | 1.090 |
| C4-H18 | 1.090 |
| C6-H19 | 1.091 |
| C7-H20 | 1.077 |
| C8-H21 | 1.080 |

| angle | value (degrees) |
| --- | --- |
| C1-C2-C3 | 108.3 |
| C1-C2-C4 | 112.0 |
| C1-C2-N5 | 111.3 |
| C3-C2-C4 | 108.4 |
| C3-C2-N5 | 105.2 |
| C4-C2-N5 | 111.3 |
| C2-N5-C6 | 123.9 |
| N5-C6-C7 | 131.4 |
| C6-C7-C8 | 118.8 |
| C7-C8-Cl9 | 123.0 |

## CC(C)(C)/N=C/C=C/c1ccc(Cl)cc1

| bond | length (Å) |
| --- | --- |
| C1-C2 | 1.527 |
| C2-C3 | 1.527 |
| C2-C4 | 1.525 |
| C2-N5 | 1.466 |
| N5=C6 | 1.274 |
| C6-C7 | 1.454 |
| C7=C8 | 1.343 |
| C8-C9 | 1.462 |
| C9:C10 | 1.400 |
| C10:C11 | 1.385 |
| C11:C12 | 1.391 |
| C12-Cl13 | 1.730 |
| C12:C14 | 1.386 |
| C14:C15 | 1.389 |
| C15:C9 | 1.397 |
| C1-H16 | 1.088 |
| C1-H17 | 1.090 |
| C1-H18 | 1.090 |
| C3-H19 | 1.090 |
| C3-H20 | 1.088 |
| C3-H21 | 1.090 |
| C4-H22 | 1.089 |
| C4-H23 | 1.091 |
| C4-H24 | 1.091 |
| C6-H25 | 1.093 |
| C7-H26 | 1.082 |
| C8-H27 | 1.086 |
| C10-H28 | 1.081 |
| C11-H29 | 1.080 |
| C14-H30 | 1.080 |
| C15-H31 | 1.082 |

| angle | value (degrees) |
| --- | --- |
| C1-C2-C3 | 109.6 |
| C1-C2-C4 | 109.7 |
| C1-C2-N5 | 106.0 |
| C3-C2-C4 | 109.7 |
| C3-C2-N5 | 106.0 |
| C4-C2-N5 | 115.7 |
| C2-N5-C6 | 120.7 |
| N5-C6-C7 | 120.5 |
| C6-C7-C8 | 121.6 |
| C7-C8-C9 | 126.8 |
| C8-C9-C10 | 122.9 |
| C8-C9-C15 | 118.9 |
| C10-C9-C15 | 118.1 |
| C9-C10-C11 | 121.0 |